Computed electron affinities of radicals (gas phase, 298.15 K, from a machine-learned potential, ±0.5 kcal/mol)

radical                  anion                     electron affinity (kcal/mol)
C[Si](C)(C)C=C[C](O)C=O  C[Si](C)(C)C=C[C-](O)C=O  44.9
C[Si](C)(C)C=CC([O])C=O  C[Si](C)(C)C=CC([O-])C=O  63.7